Computed conformers (isolated molecules, atoms numbered as in the SMILES, hydrogens last, machine-learned potential, ±0.1 kcal/mol)

**C[Si](C)(C)[C@@H]1CCC=C1CO**

conformer,shape,energy above the lowest (kcal/mol)
1,C1-Si2-C5-C6 -68°; C8-C9-C10-O11 123°; C9-C10-O11-H29 -56°,0.00
2,C1-Si2-C5-C6 -68°; C8-C9-C10-O11 7°; C9-C10-O11-H29 54°,0.44
3,C1-Si2-C5-C6 -69°; C8-C9-C10-O11 -8°; C9-C10-O11-H29 -57°,0.79
4,C1-Si2-C5-C6 65°; C8-C9-C10-O11 -91°; C9-C10-O11-H29 56°,0.84
5,C1-Si2-C5-C6 52°; C8-C9-C10-O11 -3°; C9-C10-O11-H29 178°,1.45

**C[Si](C)(C)[C@@H]1CCC=C1c1ccc([N+](=O)[O-])cc1**

conformer,shape,energy above the lowest (kcal/mol)
1,C1-Si2-C5-C6 -68°; C8-C9-C10-C11 -29°; C12-C13-N14-O15 0°,0.00
2,C1-Si2-C5-C6 70°; C8-C9-C10-C11 138°; C12-C13-N14-O15 -179°,1.39

**C[Si](C)(C)[C@@H]1CCC=C1c1ccccc1**

conformer,shape,energy above the lowest (kcal/mol)
1,C1-Si2-C5-C6 -67°; C8-C9-C10-C11 -31°,0.00
2,C1-Si2-C5-C6 -64°; C8-C9-C10-C11 149°,0.04
3,C1-Si2-C5-C6 -169°; C8-C9-C10-C11 135°,1.36

**Cc1ccc(C2=CCC[C@@H]2CC#N)cc1**

conformer,shape,energy above the lowest (kcal/mol)
1,C4-C5-C6-C7 21°; C9-C10-C11-C12 67°,0.00
2,C4-C5-C6-C7 29°; C9-C10-C11-C12 -54°,0.00
3,C4-C5-C6-C7 25°; C9-C10-C11-C12 -53°,0.02
4,C4-C5-C6-C7 -140°; C9-C10-C11-C12 -60°,0.46
5,C4-C5-C6-C7 43°; C9-C10-C11-C12 157°,2.25

**Cc1ccc(C2=CCC[C@@H]2CCO)cc1**

conformer,shape,energy above the lowest (kcal/mol)
1,C4-C5-C6-C7 -163°; C9-C10-C11-C12 81°; C10-C11-C12-O13 65°; C11-C12-O13-H31 64°,0.00
2,C4-C5-C6-C7 28°; C9-C10-C11-C12 -180°; C10-C11-C12-O13 -62°; C11-C12-O13-H31 171°,0.14
3,C4-C5-C6-C7 18°; C9-C10-C11-C12 -56°; C10-C11-C12-O13 -74°; C11-C12-O13-H31 58°,0.23
4,C4-C5-C6-C7 11°; C9-C10-C11-C12 73°; C10-C11-C12-O13 64°; C11-C12-O13-H31 -72°,0.55
5,C4-C5-C6-C7 -160°; C9-C10-C11-C12 76°; C10-C11-C12-O13 -178°; C11-C12-O13-H31 178°,0.93

**Cc1ccc(C2=CCC[C@@H]2N(C)C)cc1**

conformer,shape,energy above the lowest (kcal/mol)
1,C4-C5-C6-C7 166°; C9-C10-N11-C12 -54°,0.00
2,C4-C5-C6-C7 27°; C9-C10-N11-C12 63°,0.37
3,C4-C5-C6-C7 38°; C9-C10-N11-C12 168°,1.36
4,C4-C5-C6-C7 38°; C9-C10-N11-C12 -64°,1.37
5,C4-C5-C6-C7 -147°; C9-C10-N11-C12 78°,2.14